## Computed isomers (isolated molecules, 298.15 K)

### C13H19N (±1 kJ/mol)

isomer: enthalpy above the lowest of these (kJ/mol)
C[C@@H]1CC[C@@H](NCc2ccccc2)C1: 1.3
C[C@@H]1CC[C@H](NCc2ccccc2)C1: 0.0

### C9H9ClN2O (±1 kJ/mol)

NC(=O)[C@@H]1N[C@@H]1c1ccc(Cl)cc1: 6.7
NC(=O)[C@@H]1N[C@H]1c1ccc(Cl)cc1: 0.0

### C14H18F2OS (±1.2 kJ/mol)

O[C@@H](C[C@@H]1CC[C@H](C(F)F)CS1)c1ccccc1: 6.9
O[C@@H](C[C@@H]1CC[C@@H](C(F)F)CS1)c1ccccc1: 6.2
O[C@@H](C[C@H]1CC[C@H](C(F)F)CS1)c1ccccc1: 0.0

### C9H9N3O4 (±1.1 kJ/mol)

N/C=N/OC(=O)Cc1ccc([N+](=O)[O-])cc1: 16.3
N/C=N\OC(=O)Cc1ccc([N+](=O)[O-])cc1: 0.0

### C8H16OSi (±0.8 kJ/mol)

C[Si](C)(C)O/C=C/C1CC1: 4.0
C[Si](C)(C)O/C=C\C1CC1: 0.0

### C12H16N2 (±3 kJ/mol)

C=C[C@@H]1CCc2[nH]cnc2C[C@@H]1C=C: 156.4
CC(C)c1c(C#N)cccc1N(C)C: 114.5
C(=N\c1ccccc1)/N1CCCCC1: 74.8
c1cc2c(cn1)NC[C@@H]1CCCC[C@@H]21: 26.6
c1ncc2c(n1)C[C@@H]1CCCC[C@H]1C2: 0.0